# Effects of one substituent (calculated, gas phase, 298.15 K, ±0.5 kcal/mol)

## Bond dissociation enthalpy

| substituent | molecule | product | bond dissociation enthalpy (kcal/mol) |
| --- | --- | --- | --- |
| 2-thienyl | CC(=O)OC(=O)Cc1cccs1 | CC(=O)O[C]=O + [CH2]c1cccs1 | 75.0 |
| ethynyl | C#CCC(=O)OC(C)=O | C#C[CH2] + CC(=O)O[C]=O | 76.8 |
| propynyl | CC#CCC(=O)OC(C)=O | [CH2]C#CC + CC(=O)O[C]=O | 77.1 |
| formyl | CC(=O)OC(=O)CC=O | CC(=O)O[C]=O + [CH2]C=O | 81.4 |
| methylthio | CSCC(=O)OC(C)=O | [CH2]SC + CC(=O)O[C]=O | 82.1 |
| dimethylamino | CC(=O)OC(=O)CN(C)C | CC(=O)O[C]=O + [CH2]N(C)C | 82.3 |
| acetamido | CC(=O)NCC(=O)OC(C)=O | [CH2]NC(C)=O + CC(=O)O[C]=O | 83.1 |
| carboxy | CC(=O)OC(=O)CC(=O)O | CC(=O)O[C]=O + [CH2]C(=O)O | 84.3 |
| carbamoyl | CC(=O)OC(=O)CC(N)=O | CC(=O)O[C]=O + [CH2]C(N)=O | 85.9 |
| bromo | CC(=O)OC(=O)CBr | CC(=O)O[C]=O + [CH2]Br | 86.0 |
| trifluoromethoxy | CC(=O)OC(=O)COC(F)(F)F | CC(=O)O[C]=O + [CH2]OC(F)(F)F | 86.3 |
| hydroxy | CC(=O)OC(=O)CO | CC(=O)O[C]=O + [CH2]O | 86.6 |
| cyanomethyl | CC(=O)OC(=O)CCC#N | CC(=O)O[C]=O + [CH2]CC#N | 89.6 |
| difluoromethyl | CC(=O)OC(=O)CC(F)F | CC(=O)O[C]=O + [CH2]C(F)F | 89.8 |
| methylsulfonyl | CC(=O)OC(=O)CS(C)(=O)=O | CC(=O)O[C]=O + [CH2]S(C)(=O)=O | 90.2 |
| allyl | C=CCCC(=O)OC(C)=O | [CH2]CC=C + CC(=O)O[C]=O | 90.4 |
| H | acetic anhydride (CC(=O)OC(C)=O) | [CH3] + CC(=O)O[C]=O | 90.5 |
| isopropyl | CC(=O)OC(=O)CC(C)C | CC(=O)O[C]=O + [CH2]C(C)C | 90.5 |
| carboxymethyl | CC(=O)OC(=O)CCC(=O)O | CC(=O)O[C]=O + [CH2]CC(=O)O | 91.4 |
| hydroxymethyl | CC(=O)OC(=O)CCO | CC(=O)O[C]=O + [CH2]CO | 91.8 |

| substituent | molecule | product | bond dissociation enthalpy (kcal/mol) |
| --- | --- | --- | --- |
| ethyl | CCN1CCOC(S(C)(=O)=O)C1 | CCN1C[CH]OC(S(C)(=O)=O)C1 + [H] | 97.3 |
| bromo | CS(=O)(=O)C1CN(Br)CCO1 | CS(=O)(=O)C1CN(Br)C[CH]O1 + [H] | 97.4 |
| tert-butyl | CC(C)(C)N1CCOC(S(C)(=O)=O)C1 | CC(C)(C)N1C[CH]OC(S(C)(=O)=O)C1 + [H] | 97.9 |
| hydroxy | CS(=O)(=O)C1CN(O)CCO1 | CS(=O)(=O)C1CN(O)C[CH]O1 + [H] | 97.9 |
| benzyl | CS(=O)(=O)C1CN(Cc2ccccc2)CCO1 | CS(=O)(=O)C1CN(Cc2ccccc2)C[CH]O1 + [H] | 97.9 |
| methoxy | CON1CCOC(S(C)(=O)=O)C1 | CON1C[CH]OC(S(C)(=O)=O)C1 + [H] | 97.9 |
| methyl | CN1CCOC(S(C)(=O)=O)C1 | CN1C[CH]OC(S(C)(=O)=O)C1 + [H] | 97.9 |
| cyclopropyl | CS(=O)(=O)C1CN(C2CC2)CCO1 | CS(=O)(=O)C1CN(C2CC2)C[CH]O1 + [H] | 98.0 |
| phenyl | CS(=O)(=O)C1CN(c2ccccc2)CCO1 | CS(=O)(=O)C1CN(c2ccccc2)C[CH]O1 + [H] | 98.0 |
| nitro | CS(=O)(=O)C1CN([N+](=O)[O-])CCO1 | CS(=O)(=O)C1CN([N+](=O)[O-])C[CH]O1 + [H] | 98.1 |
| amino | CS(=O)(=O)C1CN(N)CCO1 | CS(=O)(=O)C1CN(N)C[CH]O1 + [H] | 98.1 |
| chloro | CS(=O)(=O)C1CN(Cl)CCO1 | CS(=O)(=O)C1CN(Cl)C[CH]O1 + [H] | 98.2 |
| dimethylamino | CN(C)N1CCOC(S(C)(=O)=O)C1 | CN(C)N1C[CH]OC(S(C)(=O)=O)C1 + [H] | 98.2 |
| cyano | CS(=O)(=O)C1CN(C#N)CCO1 | CS(=O)(=O)C1CN(C#N)C[CH]O1 + [H] | 98.2 |
| acetoxy | CC(=O)ON1CCOC(S(C)(=O)=O)C1 | CC(=O)ON1C[CH]OC(S(C)(=O)=O)C1 + [H] | 98.3 |
| formyl | CS(=O)(=O)C1CN(C=O)CCO1 | CS(=O)(=O)C1CN(C=O)C[CH]O1 + [H] | 98.5 |
| hydroxymethyl | CS(=O)(=O)C1CN(CO)CCO1 | CS(=O)(=O)C1CN(CO)C[CH]O1 + [H] | 99.0 |
| acetyl | CC(=O)N1CCOC(S(C)(=O)=O)C1 | CC(=O)N1C[CH]OC(S(C)(=O)=O)C1 + [H] | 99.1 |
| ethynyl | C#CN1CCOC(S(C)(=O)=O)C1 | C#CN1C[CH]OC(S(C)(=O)=O)C1 + [H] | 99.2 |
| carbamoyl | CS(=O)(=O)C1CN(C(N)=O)CCO1 | CS(=O)(=O)C1CN(C(N)=O)C[CH]O1 + [H] | 100.1 |

## Proton affinity

| substituent | molecule | product | proton affinity (kcal/mol) |
| --- | --- | --- | --- |
| cyano | CC(=O)OCNC(=O)C(N)C#N | CC(=O)OCNC(=O)C([NH3+])C#N | 210.0 |
| trifluoromethoxy | CC(=O)OCNC(=O)C(N)OC(F)(F)F | CC(=O)OCNC(=O)C([NH3+])OC(F)(F)F | 210.8 |
| bromo | CC(=O)OCNC(=O)C(N)Br | CC(=O)OCNC(=O)C([NH3+])Br | 211.0 |
| methylsulfonyl | CC(=O)OCNC(=O)C(N)S(C)(=O)=O | CC(=O)OCNC(=O)C([NH3+])S(C)(=O)=O | 213.3 |
| chloro | CC(=O)OCNC(=O)C(N)Cl | CC(=O)OCNC(=O)C([NH3+])Cl | 213.9 |
| trifluoromethyl | CC(=O)OCNC(=O)C(N)C(F)(F)F | CC(=O)OCNC(=O)C([NH3+])C(F)(F)F | 214.7 |
| carboxy | CC(=O)OCNC(=O)C(N)C(=O)O | CC(=O)OCNC(=O)C([NH3+])C(=O)O | 217.1 |
| hydroxy | CC(=O)OCNC(=O)C(N)O | CC(=O)OCNC(=O)C([NH3+])O | 218.1 |
| formyl | CC(=O)OCNC(=O)C(N)C=O | CC(=O)OCNC(=O)C([NH3+])C=O | 218.2 |
| acetamido | CC(=O)NC(N)C(=O)NCOC(C)=O | CC(=O)NC([NH3+])C(=O)NCOC(C)=O | 221.3 |
| methoxy | COC(N)C(=O)NCOC(C)=O | COC([NH3+])C(=O)NCOC(C)=O | 221.3 |
| amino | CC(=O)OCNC(=O)C(N)N | CC(=O)OCNC(=O)C(N)[NH3+] | 222.5 |
| carbamoyl | CC(=O)OCNC(=O)C(N)C(N)=O | CC(=O)OCNC(=O)C([NH3+])C(N)=O | 222.6 |
| 4-chlorophenyl | CC(=O)OCNC(=O)C(N)c1ccc(Cl)cc1 | CC(=O)OCNC(=O)C([NH3+])c1ccc(Cl)cc1 | 223.6 |
| hydroxymethyl | CC(=O)OCNC(=O)C(N)CO | CC(=O)OCNC(=O)C([NH3+])CO | 224.3 |
| dimethylamino | CC(=O)OCNC(=O)C(N)N(C)C | CC(=O)OCNC(=O)C([NH3+])N(C)C | 224.8 |
| phenyl | CC(=O)OCNC(=O)C(N)c1ccccc1 | CC(=O)OCNC(=O)C([NH3+])c1ccccc1 | 225.4 |
| tert-butyl | CC(=O)OCNC(=O)C(N)C(C)(C)C | CC(=O)OCNC(=O)C([NH3+])C(C)(C)C | 225.7 |
| benzyl | CC(=O)OCNC(=O)C(N)Cc1ccccc1 | CC(=O)OCNC(=O)C([NH3+])Cc1ccccc1 | 226.1 |
| aminomethyl | CC(=O)OCNC(=O)C(N)CN | CC(=O)OCNC(=O)C([NH3+])CN | 228.1 |